Conformers (computed, gas phase, atoms numbered as in the SMILES, hydrogens last, from a machine-learned potential, ±0.004 eV)

CC(=O)OC[C@@H](C)C(=O)N=[N+]=[N-]

conformer: shape | energy above the lowest (eV)
1: C1-C2-O4-C5 178°; C2-O4-C5-C6 -80°; O4-C5-C6-C7 -178°; C5-C6-C8-O9 -68°; C6-C8-N10-N11 -179° | 0.000
2: C1-C2-O4-C5 177°; C2-O4-C5-C6 -80°; O4-C5-C6-C7 -176°; C5-C6-C8-O9 119°; C6-C8-N10-N11 179° | 0.004
3: C1-C2-O4-C5 -175°; C2-O4-C5-C6 92°; O4-C5-C6-C7 171°; C5-C6-C8-O9 97°; C6-C8-N10-N11 170° | 0.009
4: C1-C2-O4-C5 180°; C2-O4-C5-C6 178°; O4-C5-C6-C7 -66°; C5-C6-C8-O9 -126°; C6-C8-N10-N11 -179° | 0.015
5: C1-C2-O4-C5 180°; C2-O4-C5-C6 81°; O4-C5-C6-C7 59°; C5-C6-C8-O9 -16°; C6-C8-N10-N11 178° | 0.020

CC(=O)OC[C@@H](C)C(=O)OO

1: C1-C2-O4-C5 -180°; C2-O4-C5-C6 177°; O4-C5-C6-C7 179°; C5-C6-C8-O9 -53°; C6-C8-O10-O11 178°; hydrogen bond O11-H···O9 1.84 Å | 0.000
2: C1-C2-O4-C5 179°; C2-O4-C5-C6 81°; O4-C5-C6-C7 60°; C5-C6-C8-O9 -34°; C6-C8-O10-O11 176°; hydrogen bond O11-H···O9 1.85 Å | 0.032
3: C1-C2-O4-C5 175°; C2-O4-C5-C6 -95°; O4-C5-C6-C7 -59°; C5-C6-C8-O9 -85°; C6-C8-O10-O11 -178°; hydrogen bond O11-H···O9 1.85 Å | 0.033
4: C1-C2-O4-C5 179°; C2-O4-C5-C6 -179°; O4-C5-C6-C7 -67°; C5-C6-C8-O9 -128°; C6-C8-O10-O11 -180°; hydrogen bond O11-H···O9 1.84 Å | 0.038
5: C1-C2-O4-C5 180°; C2-O4-C5-C6 179°; O4-C5-C6-C7 64°; C5-C6-C8-O9 -50°; C6-C8-O10-O11 178°; hydrogen bond O11-H···O9 1.84 Å | 0.047